# Acidities (calculated, isolated molecules, 298.15 K, from a machine-learned potential, ±0.02 eV)

## CC(=O)Nc1ccc2cccc(F)c2c1

| ion formed | atom | deprotonation enthalpy (eV) |
| --- | --- | --- |
| CC(=O)[N-]c1ccc2cccc(F)c2c1 | N | 14.896 |
| [CH2-]C(=O)Nc1ccc2cccc(F)c2c1 | C | 15.701 |

## C=CCS(=O)(=O)NCCC

| ion formed | atom | deprotonation enthalpy (eV) |
| --- | --- | --- |
| C=CCS(=O)(=O)[N-]CCC | N | 14.977 |
| C=C[CH-]S(=O)(=O)NCCC | C | 15.395 |